Calculated positions (Å), relaxed molecules. Atoms in the order of the SMILES, hydrogens last

C=CCc1ccc(OC(F)(F)F)cc1:

23
C=CCc1ccc(OC(F)(F)F)cc1
C 0.369 -3.035 -0.262
C -0.547 -2.925 -1.222
C -1.216 -1.648 -1.658
C -0.752 -0.425 -0.919
C 0.404 0.245 -1.317
C 0.863 1.358 -0.623
C 0.150 1.794 0.481
O 0.573 2.954 1.145
C 1.402 2.764 2.188
F 2.524 2.131 1.842
F 1.722 3.951 2.669
F 0.839 2.051 3.165
C -1.006 1.158 0.899
C -1.448 0.044 0.194
H 0.714 -2.175 0.297
H 0.797 -3.995 -0.016
H -0.861 -3.815 -1.756
H -1.048 -1.515 -2.730
H -2.296 -1.761 -1.537
H 0.954 -0.109 -2.179
H 1.754 1.885 -0.927
H -1.545 1.533 1.756
H -2.348 -0.463 0.512

Bonds of each atom but hydrogen, with their lengths:
C1: C2 1.331, H15 1.082, H16 1.079
C2: C1 1.331, C3 1.506, H17 1.084
C3: C2 1.506, C4 1.502, H18 1.093, H19 1.093
C4: C3 1.502, C5 1.394, C14 1.394
C5: C4 1.394, C6 1.390, H20 1.082
C6: C5 1.390, C7 1.385, H21 1.079
C7: C6 1.385, O8 1.402, C13 1.384
O8: C7 1.402, C9 1.346
C9: O8 1.346, F10 1.334, F11 1.320, F12 1.334
F10: C9 1.334
F11: C9 1.320
F12: C9 1.334
C13: C7 1.384, C14 1.390, H22 1.080
C14: C4 1.394, C13 1.390, H23 1.081

CS/C=C\[SiH3]:

13
CS/C=C\[SiH3]
C 0.396 2.120 1.569
S 0.702 1.020 0.175
C -0.527 -0.185 0.463
C -0.733 -1.248 -0.330
Si 0.242 -1.629 -1.864
H 0.551 1.600 2.510
H 1.113 2.932 1.488
H -0.610 2.528 1.522
H -1.127 -0.013 1.351
H -1.530 -1.919 -0.031
H -0.267 -2.878 -2.459
H 0.116 -0.535 -2.849
H 1.676 -1.792 -1.545

Bonds of each atom but hydrogen, with their lengths:
C1: S2 1.802, H6 1.086, H7 1.086, H8 1.087
S2: C1 1.802, C3 1.745
C3: S2 1.745, C4 1.342, H9 1.085
C4: C3 1.342, Si5 1.857, H10 1.084
Si5: C4 1.857, H11 1.474, H12 1.477, H13 1.478

C3=C4 Z: S2 and Si5 on the same side

CC(=O)OC(=O)CCC(=O)Cl:

18
CC(=O)OC(=O)CCC(=O)Cl
C 1.892 1.996 0.279
C 0.494 2.511 0.427
O 0.175 3.645 0.587
O -0.527 1.542 0.482
C -0.499 0.463 -0.336
O 0.214 0.359 -1.295
C -1.526 -0.553 0.089
C -1.196 -1.923 -0.470
C 0.101 -2.433 0.094
O 0.799 -1.874 0.874
Cl 0.532 -4.039 -0.528
H 2.560 2.716 0.740
H 2.003 1.015 0.733
H 2.124 1.904 -0.778
H -1.583 -0.564 1.174
H -2.493 -0.215 -0.285
H -1.973 -2.650 -0.232
H -1.094 -1.902 -1.554

Bonds of each atom but hydrogen, with their lengths:
C1: C2 1.497, H12 1.085, H13 1.087, H14 1.086
C2: C1 1.497, O3 1.189, O4 1.409
O3: C2 1.189
O4: C2 1.409, C5 1.354
C5: O4 1.354, O6 1.200, C7 1.506
O6: C5 1.200
C7: C5 1.506, C8 1.516, H15 1.087, H16 1.091
C8: C7 1.516, C9 1.503, H17 1.090, H18 1.089
C9: C8 1.503, O10 1.187, Cl11 1.775
O10: C9 1.187
Cl11: C9 1.775

COCC/N=C/O:

16
COCC/N=C/O
C -1.515 1.841 -0.576
O -0.408 0.973 -0.538
C -0.789 -0.370 -0.733
C 0.435 -1.236 -0.537
N 0.829 -1.250 0.858
C 1.824 -0.542 1.170
O 2.261 -0.440 2.439
H -1.143 2.848 -0.411
H -2.020 1.799 -1.546
H -2.238 1.590 0.205
H -1.564 -0.654 -0.013
H -1.188 -0.508 -1.745
H 1.230 -0.864 -1.192
H 0.195 -2.256 -0.839
H 2.427 0.049 0.486
H 1.663 -0.980 2.971

Bonds of each atom but hydrogen, with their lengths:
C1: O2 1.407, H8 1.086, H9 1.094, H10 1.093
O2: C1 1.407, C3 1.410
C3: O2 1.410, C4 1.512, H11 1.095, H12 1.097
C4: C3 1.512, N5 1.450, H13 1.095, H14 1.091
N5: C4 1.450, C6 1.260
C6: N5 1.260, O7 1.346, H15 1.087
O7: C6 1.346, H16 0.966

N5=C6 E: C4 and O7 on opposite sides

CN(CCC#N)C(=O)CCCl:

22
CN(CCC#N)C(=O)CCCl
C 1.480 1.075 -0.315
N 0.074 0.800 -0.056
C -0.936 1.494 -0.834
C -1.461 0.661 -2.007
C -0.380 0.276 -2.913
N 0.510 -0.009 -3.594
C -0.358 -0.206 0.749
O -1.549 -0.474 0.848
C 0.690 -0.982 1.520
C 0.034 -2.083 2.324
Cl 1.280 -2.998 3.221
H 2.069 0.908 0.581
H 1.876 0.464 -1.127
H 1.583 2.121 -0.591
H -0.499 2.422 -1.198
H -1.777 1.726 -0.185
H -2.205 1.230 -2.564
H -1.939 -0.237 -1.619
H 1.236 -0.311 2.186
H 1.422 -1.406 0.832
H -0.488 -2.786 1.687
H -0.662 -1.685 3.053

Bonds of each atom but hydrogen, with their lengths:
C1: N2 1.456, H12 1.085, H13 1.091, H14 1.087
N2: C1 1.456, C3 1.452, C7 1.359
C3: N2 1.452, C4 1.531, H15 1.088, H16 1.087
C4: C3 1.531, C5 1.462, H17 1.090, H18 1.089
C5: C4 1.462, N6 1.156
N6: C5 1.156
C7: N2 1.359, O8 1.225, C9 1.515
O8: C7 1.225
C9: C7 1.515, C10 1.513, H19 1.092, H20 1.090
C10: C9 1.513, Cl11 1.787, H21 1.083, H22 1.084
Cl11: C10 1.787

O=C(O)CC1=C[C@H]1CO:

17
O=C(O)CC1=C[C@H]1CO
O 0.262 0.992 1.666
C 1.295 1.034 1.049
O 2.405 1.609 1.541
C 1.536 0.501 -0.338
C 0.472 -0.394 -0.825
C 0.128 -1.490 -1.426
C -1.001 -0.544 -1.094
C -1.964 -0.847 0.025
O -2.414 0.322 0.683
H 2.175 1.956 2.412
H 2.510 0.014 -0.360
H 1.611 1.377 -0.991
H 0.404 -2.410 -1.903
H -1.437 0.045 -1.899
H -2.857 -1.332 -0.370
H -1.486 -1.539 0.728
H -1.637 0.708 1.101

Bonds of each atom but hydrogen, with their lengths:
O1: C2 1.204
C2: O1 1.204, O3 1.343, C4 1.505
O3: C2 1.343, H10 0.965
C4: C2 1.505, C5 1.473, H11 1.089, H12 1.095
C5: C4 1.473, C6 1.296, C7 1.505
C6: C5 1.296, C7 1.510, H13 1.072
C7: C5 1.505, C6 1.510, C8 1.507, H14 1.089
C8: C7 1.507, O9 1.415, H15 1.090, H16 1.096
O9: C8 1.415, H17 0.963

O=NOC/C=C/CCl:

14
O=NOC/C=C/CCl
O 0.444 3.080 1.769
N 0.316 2.641 0.694
O 1.256 1.592 0.458
C 1.024 1.041 -0.836
C 0.231 -0.225 -0.782
C -0.264 -0.766 0.330
C -1.037 -2.035 0.323
Cl -2.719 -1.753 0.886
H 0.510 1.786 -1.447
H 2.005 0.865 -1.275
H 0.065 -0.709 -1.739
H -0.109 -0.288 1.288
H -1.106 -2.459 -0.675
H -0.618 -2.770 1.004

Bonds of each atom but hydrogen, with their lengths:
O1: N2 1.168
N2: O1 1.168, O3 1.428
O3: N2 1.428, C4 1.425
C4: O3 1.425, C5 1.495, H9 1.092, H10 1.089
C5: C4 1.495, C6 1.332, H11 1.085
C6: C5 1.332, C7 1.486, H12 1.082
C7: C6 1.486, Cl8 1.796, H13 1.087, H14 1.086
Cl8: C7 1.796

C5=C6 E: C4 and C7 on opposite sides

FC(F)[C@H](Cl)CCCc1ccccc1:

27
FC(F)[C@H](Cl)CCCc1ccccc1
F -3.303 -1.177 0.435
C -2.976 -2.105 -0.503
F -2.494 -3.185 0.153
C -1.923 -1.512 -1.418
Cl -1.723 -2.636 -2.795
C -0.610 -1.245 -0.713
C 0.401 -0.520 -1.589
C 1.691 -0.193 -0.832
C 1.471 0.769 0.304
C 1.246 2.122 0.043
C 1.003 3.018 1.078
C 0.980 2.571 2.395
C 1.202 1.227 2.668
C 1.446 0.335 1.627
H -3.882 -2.399 -1.030
H -2.336 -0.595 -1.836
H -0.835 -0.642 0.169
H -0.197 -2.192 -0.363
H -0.040 0.407 -1.964
H 0.639 -1.135 -2.458
H 2.412 0.233 -1.533
H 2.127 -1.117 -0.449
H 1.270 2.479 -0.980
H 0.836 4.063 0.858
H 0.792 3.265 3.202
H 1.186 0.871 3.688
H 1.619 -0.711 1.846

Bonds of each atom but hydrogen, with their lengths:
F1: C2 1.359
C2: F1 1.359, F3 1.352, C4 1.516, H15 1.089
F3: C2 1.352
C4: C2 1.516, Cl5 1.789, C6 1.514, H16 1.089
Cl5: C4 1.789
C6: C4 1.514, C7 1.522, H17 1.092, H18 1.091
C7: C6 1.522, C8 1.531, H19 1.093, H20 1.091
C8: C7 1.531, C9 1.505, H21 1.092, H22 1.091
C9: C8 1.505, C10 1.396, C14 1.393
C10: C9 1.396, C11 1.390, H23 1.084
C11: C10 1.390, C12 1.391, H24 1.081
C12: C11 1.391, C13 1.389, H25 1.081
C13: C12 1.389, C14 1.392, H26 1.080
C14: C9 1.393, C13 1.392, H27 1.083

C4 [C@H]: H16, Cl5, C6 anticlockwise seen from C2